# Isomers, computed (isolated molecules, 298.15 K)

## C8H14F3N (±0.2 kcal/mol)

isomer: enthalpy above the lowest of these (kcal/mol)
- C/N=C(\CC(F)(F)F)C(C)(C)C: 0.0
- C/N=C(/CC(F)(F)F)C(C)(C)C: 4.9

## C12H12N2O (±0.7 kcal/mol)

- CC(=O)c1ccc2ccc(CN)cc2n1: 0.0
- OCc1nccc(Cc2ccccc2)n1: 7.1
- CC(=O)Nc1cccc(/C=C/CC#N)c1: 9.0
- OCc1cnc(Cc2ccccc2)nc1: 12.6
- Cc1ccc(C[C@](O)(C#N)CC#N)cc1: 16.3
- COc1cnc(Cc2ccccc2)nc1: 20.2
- CN(C)C(=C=O)Cc1ccc(C#N)cc1: 47.4
- C#CC[C@](N)(C#N)COc1ccccc1: 62.5

## C7H8O2 (±0.4 kcal/mol)

- C=CCc1ccc(O)o1: 0.0
- O=C[C@@H]1C=C[C@@H](O)C=C1: 0.9
- C=CC(=O)OCC#CC: 18.1
- C#CCCC(=O)CC=O: 19.8
- CC(=O)CC#C[C@H]1CO1: 40.7

## C13H24ClN5O2S (±0.3 kcal/mol)

- CO[C@H]1CN(C(C)C)[C@H](C)S[C@@H]1[C@H](O)c1nc(NN)[nH]c1Cl: 0.0
- CO[C@H]1CN(C(C)C)[C@@H](C)S[C@H]1[C@@H](O)c1nc(NN)[nH]c1Cl: 0.5
- CO[C@H]1CN(C(C)C)[C@H](C)S[C@H]1[C@@H](O)c1nc(NN)[nH]c1Cl: 1.8
- CO[C@H]1CN(C(C)C)[C@@H](C)S[C@H]1[C@H](O)c1nc(NN)[nH]c1Cl: 3.9